## Conformers (computed, isolated molecules, atoms numbered as in the SMILES, hydrogens last, ±0.1 kcal/mol)

### F[C@H](Br)CCS

conformer,shape,ΔE (kcal/mol)
1,F1-C2-C4-C5 -176°; C2-C4-C5-S6 59°; C4-C5-S6-H12 66°,0.00
2,F1-C2-C4-C5 -62°; C2-C4-C5-S6 -63°; C4-C5-S6-H12 -66°,0.06
3,F1-C2-C4-C5 57°; C2-C4-C5-S6 -178°; C4-C5-S6-H12 -69°,0.64
4,F1-C2-C4-C5 58°; C2-C4-C5-S6 180°; C4-C5-S6-H12 65°,0.65
5,F1-C2-C4-C5 -61°; C2-C4-C5-S6 -177°; C4-C5-S6-H12 -66°,0.79

### F[C@H](Br)CCc1ccc(C(F)(F)F)cc1

conformer,shape,ΔE (kcal/mol)
1,F1-C2-C4-C5 -176°; C2-C4-C5-C6 58°; C4-C5-C6-C7 -105°; C8-C9-C10-F11 29°,0.00
2,F1-C2-C4-C5 -60°; C2-C4-C5-C6 -61°; C4-C5-C6-C7 103°; C8-C9-C10-F11 -150°,0.21
3,F1-C2-C4-C5 -59°; C2-C4-C5-C6 -61°; C4-C5-C6-C7 -75°; C8-C9-C10-F11 -31°,0.22
4,F1-C2-C4-C5 57°; C2-C4-C5-C6 -179°; C4-C5-C6-C7 -90°; C8-C9-C10-F11 -31°,0.64
5,F1-C2-C4-C5 -62°; C2-C4-C5-C6 -180°; C4-C5-C6-C7 -87°; C8-C9-C10-F11 -89°,0.85

### F[C@H](Br)CCc1cccs1

conformer,shape,ΔE (kcal/mol)
1,F1-C2-C4-C5 -176°; C2-C4-C5-C6 57°; C4-C5-C6-C7 -105°,0.00
2,F1-C2-C4-C5 -60°; C2-C4-C5-C6 -60°; C4-C5-C6-C7 102°,0.30
3,F1-C2-C4-C5 57°; C2-C4-C5-C6 -178°; C4-C5-C6-C7 91°,1.30
4,F1-C2-C4-C5 65°; C2-C4-C5-C6 -66°; C4-C5-C6-C7 115°,2.54
5,F1-C2-C4-C5 67°; C2-C4-C5-C6 -65°; C4-C5-C6-C7 -72°,3.18

### FC(F)(F)[C@H](Br)CCc1ccc(Cl)cc1

conformer,shape,ΔE (kcal/mol)
1,F1-C2-C5-Br6 -176°; C2-C5-C7-C8 -172°; C5-C7-C8-C9 57°; C7-C8-C9-C10 -105°,0.00
2,F1-C2-C5-Br6 -175°; C2-C5-C7-C8 -171°; C5-C7-C8-C9 179°; C7-C8-C9-C10 -89°,1.24
3,F1-C2-C5-Br6 -173°; C2-C5-C7-C8 -72°; C5-C7-C8-C9 -58°; C7-C8-C9-C10 -67°,1.91
4,F1-C2-C5-Br6 57°; C2-C5-C7-C8 59°; C5-C7-C8-C9 172°; C7-C8-C9-C10 86°,2.04
5,F1-C2-C5-Br6 68°; C2-C5-C7-C8 -154°; C5-C7-C8-C9 -66°; C7-C8-C9-C10 -70°,3.25

### FC(F)(F)CC[C@H](Br)C(F)(F)F

conformer,shape,ΔE (kcal/mol)
1,F1-C2-C5-C6 -61°; C2-C5-C6-C7 -179°; C5-C6-C7-Br8 -65°; C6-C7-C9-F10 58°,0.00
2,F1-C2-C5-C6 67°; C2-C5-C6-C7 -68°; C5-C6-C7-Br8 -61°; C6-C7-C9-F10 -61°,0.12
3,F1-C2-C5-C6 -179°; C2-C5-C6-C7 -173°; C5-C6-C7-Br8 63°; C6-C7-C9-F10 -52°,0.57
4,F1-C2-C5-C6 59°; C2-C5-C6-C7 169°; C5-C6-C7-Br8 -173°; C6-C7-C9-F10 53°,1.46
5,F1-C2-C5-C6 -67°; C2-C5-C6-C7 67°; C5-C6-C7-Br8 -173°; C6-C7-C9-F10 -67°,1.73

### FC(F)(F)O[C@H](Br)CCC1CCC1

conformer,shape,ΔE (kcal/mol)
1,F1-C2-O5-C6 57°; C2-O5-C6-Br7 -96°; O5-C6-C8-C9 -66°; C6-C8-C9-C10 -179°; C8-C9-C10-C11 -67°,0.00
2,F1-C2-O5-C6 58°; C2-O5-C6-Br7 -96°; O5-C6-C8-C9 -65°; C6-C8-C9-C10 -66°; C8-C9-C10-C11 -63°,0.08
3,F1-C2-O5-C6 -63°; C2-O5-C6-Br7 -93°; O5-C6-C8-C9 -72°; C6-C8-C9-C10 -78°; C8-C9-C10-C11 -180°,0.68
4,F1-C2-O5-C6 179°; C2-O5-C6-Br7 -96°; O5-C6-C8-C9 -65°; C6-C8-C9-C10 -178°; C8-C9-C10-C11 -75°,0.80
5,F1-C2-O5-C6 -64°; C2-O5-C6-Br7 -96°; O5-C6-C8-C9 -65°; C6-C8-C9-C10 -67°; C8-C9-C10-C11 -72°,1.02